# Conformers, computed (gas phase, atoms numbered as in the SMILES, hydrogens last, machine-learned potential, ±0.004 eV)

## C[Si](C)(C)[C@H]1C[C@H](C#N)[C@]2(C#N)[C@@H](Cl)[C@H](O)C[C@@H]2N1

| conformer | shape | ΔE (eV) |
| --- | --- | --- |
| 1 | C1-Si2-C5-C6 -73°; C13-C15-O16-H35 68° | 0.000 |
| 2 | C1-Si2-C5-C6 -73°; C13-C15-O16-H35 -70°; Si2 on C5 equatorial; C8 on C7 axial; C11 on C10 axial; C13 on C10 equatorial; C17 on C18 axial; hydrogen bond O16-H···N9 2.21 Å | 0.014 |
| 3 | C1-Si2-C5-C6 -171°; C13-C15-O16-H35 -69°; Si2 on C5 equatorial; C8 on C7 axial; C11 on C10 axial; C13 on C10 equatorial; C17 on C18 axial; hydrogen bond O16-H···N9 2.19 Å | 0.069 |
| 4 | C1-Si2-C5-C6 55°; C13-C15-O16-H35 67° | 0.094 |

## CS[C@H]1CNCN1

| conformer | shape | ΔE (eV) |
| --- | --- | --- |
| 1 | C1-S2-C3-C4 180° | 0.000 |
| 2 | C1-S2-C3-C4 172° | 0.024 |
| 3 | C1-S2-C3-C4 81° | 0.026 |
| 4 | C1-S2-C3-C4 -71° | 0.060 |
| 5 | C1-S2-C3-C4 -62° | 0.070 |